## Enthalpies of isomers, computed (isolated molecules, 298.15 K)

### C7H7F3N4O3S2 (±1.2 kJ/mol)

{"isomer": "CC(=O)N/C(=C/OC(F)(F)F)[C@H](S)Sc1nnno1", "delta_h_relative_to_the_lowest_isomer_listed_kj_per_mol": 4.2}
{"isomer": "CC(=O)N/C(=C\\OC(F)(F)F)[C@H](S)Sc1nnno1", "delta_h_relative_to_the_lowest_isomer_listed_kj_per_mol": 0.0}

### C12H14N8O2 (±4 kJ/mol)

{"isomer": "C(=C\\[C@H]1C[C@H]1/N=N/[C@@H]1CN[C@@H]1Nc1ncco1)/c1nnon1", "delta_h_relative_to_the_lowest_isomer_listed_kj_per_mol": 502.0}
{"isomer": "O/N=C\\c1nnn(C[C@H](O)NCc2ccc3nc[nH]c3c2)n1", "delta_h_relative_to_the_lowest_isomer_listed_kj_per_mol": 129.8}
{"isomer": "C[C@H](NC(=O)Nc1conn1)[C@@H](c1ccn[nH]1)c1ncc[nH]1", "delta_h_relative_to_the_lowest_isomer_listed_kj_per_mol": 0.0}

### C5H3F3N4O2 (±1 kJ/mol)

{"isomer": "O=C/C=C\\n1nnnc1OC(F)(F)F", "delta_h_relative_to_the_lowest_isomer_listed_kj_per_mol": 12.6}
{"isomer": "O=C/C=C/n1nnnc1OC(F)(F)F", "delta_h_relative_to_the_lowest_isomer_listed_kj_per_mol": 0.0}